## Calculated bond strengths of C#CCNC(=O)OCS(C)(=O)=O (isolated molecules, 298.15 K, ±0.02 eV)

bond: radicals formed; bond dissociation enthalpy (eV)
C-S: C#CCNC(=O)O[CH2] + C[S](=O)=O; 2.950
C-S: C#CCNC(=O)OC[S](=O)=O + methyl radical ([CH3]); 3.134
C-H: C#C[CH]NC(=O)OCS(C)(=O)=O + hydrogen atom ([H]); 3.604
C-N: C#C[CH2] + CS(=O)(=O)COC([NH])=O; 3.659
C-O: C#CCNC([O])=O + [CH2]S(C)(=O)=O; 3.867
C-H: C#CCNC(=O)O[CH]S(C)(=O)=O + hydrogen atom ([H]); 4.334
C-O: C#CCN[C]=O + CS(=O)(=O)C[O]; 4.338
C-N: C#CC[NH] + CS(=O)(=O)CO[C]=O; 4.503
C-H: C#CCNC(=O)OCS([CH2])(=O)=O + hydrogen atom ([H]); 4.533
N-H: C#CC[N]C(=O)OCS(C)(=O)=O + hydrogen atom ([H]); 4.745
C-C: [C]#C + [CH2]NC(=O)OCS(C)(=O)=O; 5.059
C-H: [C]#CCNC(=O)OCS(C)(=O)=O + hydrogen atom ([H]); 5.796